A distorted molecule, computed forces (meV/Å, ±9) and positions (Å). Atoms in the order of the SMILES, hydrogens last

C=C/C=C(\C(=O)[S@@](C)=O)C(F)F:

Energy above the relaxed shape: 234 meV

atom Fx Fy Fz x y z
C1 15 11 29 -0.443 -0.128 -3.816
C2 11 6 -35 -0.525 -0.294 -2.489
C3 -27 -11 -17 0.396 0.380 -1.596
C4 -22 22 44 0.416 0.311 -0.251
C5 128 -138 154 -0.545 -0.532 0.499
O6 -23 -2 -6 -0.931 -1.623 0.164
S7 -106 8 474 -1.365 0.199 1.999
C8 2577 -1405 -4914 -0.659 -0.966 3.217
O9 17 71 -66 -0.801 1.538 2.292
C10 -11 -5 11 1.430 1.086 0.547
F11 2 -3 -6 1.932 0.259 1.514
F12 -5 -4 -8 2.468 1.449 -0.244
H13 -5 -1 -7 -1.125 -0.627 -4.487
H14 -6 -7 4 0.316 0.508 -4.254
H15 -12 -5 7 -1.275 -0.946 -2.066
H16 19 2 -5 1.127 1.027 -2.067
H17 -1542 629 3286 -1.074 -0.794 4.109
H18 -19 835 657 -0.864 -1.985 2.791
H19 -987 -10 386 0.449 -0.811 3.170
H20 -3 9 10 1.034 1.966 1.042